Computed tautomers (isolated molecules, 298.15 K, ±0.02 eV):

tautomer A: tautomer B, ΔH (A to B) (eV), ΔG (A to B) (eV), B at equilibrium (%)
[O-][N+](O)=C=C(O)OC(O)=CCF: O=C(CCF)OC(=O)C[N+](=O)[O-], -3.096, -3.119, >99
O=C(CCF)OC(O)=C=[N+]([O-])O: O=C(CCF)OC(=O)C[N+](=O)[O-], -2.419, -2.391, >99
O=C(CCF)OC(O)=C[N+](=O)[O-]: O=C(CCF)OC(=O)C[N+](=O)[O-], -0.323, -0.353, >99
O=C(C=[N+]([O-])O)OC(O)=CCF: O=C(CCF)OC(=O)C[N+](=O)[O-], -1.168, -1.181, >99
OCC=C(O)OC(O)=CCO: O=C(CCO)OC(=O)CCO, -1.864, -1.852, >99
O=C(CCO)OC(O)=CCO: O=C(CCO)OC(=O)CCO, -0.778, -0.757, >99
O=C(CCO)OC(O)=Cc1ccccc1: O=C(CCO)OC(=O)Cc1ccccc1, -0.613, -0.634, >99
OCC=C(O)OC(O)=Cc1ccccc1: O=C(CCO)OC(=O)Cc1ccccc1, -1.702, -1.712, >99
O=C(Cc1ccccc1)OC(O)=CCO: O=C(CCO)OC(=O)Cc1ccccc1, -0.843, -0.833, >99
OC(=CCl)OC(O)=CCCl: O=C(CCl)OC(=O)CCCl, -1.677, -1.675, >99
O=C(CCl)OC(O)=CCCl: O=C(CCl)OC(=O)CCCl, -0.766, -0.772, >99
O=C(CCCl)OC(O)=CCl: O=C(CCl)OC(=O)CCCl, -0.728, -0.731, >99
O=[N+]([O-])c1ccc(C=C(O)OC(O)=CCl)cc1: O=C(CCl)OC(=O)Cc1ccc([N+](=O)[O-])cc1, -1.584, -1.584, >99
O=C(Cc1ccc([N+](=O)[O-])cc1)OC(O)=CCl: O=C(CCl)OC(=O)Cc1ccc([N+](=O)[O-])cc1, -0.708, -0.721, >99
O=C(CCl)OC(O)=Cc1ccc([N+](=O)[O-])cc1: O=C(CCl)OC(=O)Cc1ccc([N+](=O)[O-])cc1, -0.612, -0.607, >99
O=CC(O)OC(O)=CCl: O=C(CO)OC(=O)CCl, -1.253, -1.267, >99
OC=C(O)OC(O)=CCl: O=C(CO)OC(=O)CCl, -1.667, -1.692, >99
O=C(CO)OC(O)=CCl: O=C(CO)OC(=O)CCl, -0.706, -0.716, >99
O=CC(O)OC(=O)CCl: O=C(CO)OC(=O)CCl, -0.335, -0.346, >99
OC(=COC(F)(F)F)OC(O)=CC(F)F: O=C(COC(F)(F)F)OC(=O)CC(F)F, -1.715, -1.695, >99
O=C(COC(F)(F)F)OC(O)=CC(F)F: O=C(COC(F)(F)F)OC(=O)CC(F)F, -0.742, -0.749, >99
O=C(CC(F)F)OC(O)=COC(F)(F)F: O=C(COC(F)(F)F)OC(=O)CC(F)F, -0.776, -0.771, >99
O=C(CC1CCC1)OC(O)=COC(F)(F)F: O=C(COC(F)(F)F)OC(=O)CC1CCC1, -0.781, -0.765, >99
O=C(COC(F)(F)F)OC(O)=CC1CCC1: O=C(COC(F)(F)F)OC(=O)CC1CCC1, -0.775, -0.778, >99
OC(=COC(F)(F)F)OC(O)=CC1CCC1: O=C(COC(F)(F)F)OC(=O)CC1CCC1, -1.826, -1.799, >99